Proton affinities (computed, gas phase, 298.15 K, from a machine-learned potential, ±2 kJ/mol):

OCc1ccccc1:

ion formed	atom	proton affinity (kJ/mol)
[OH2+]Cc1ccccc1	O	799.5

c1ccc(Oc2ccccc2)cc1:

ion formed	atom	proton affinity (kJ/mol)
c1ccc([OH+]c2ccccc2)cc1	O	784.4